# Enthalpies of isomers (computed, isolated molecules, 298.15 K)

## C13H16N2O (±0.7 kcal/mol)

| isomer | relative enthalpy (kcal/mol) |
| --- | --- |
| N#C[C@@](O)(Cc1ccc(N)cc1)C1CCC1 | 0.0 |
| C=C(C)C[C@@](N)(C#N)c1ccc(OC)cc1 | 7.8 |

## C10H14O4 (±0.2 kcal/mol)

| isomer | relative enthalpy (kcal/mol) |
| --- | --- |
| COC(=O)[C@@H]1C[C@@H](C(C)=O)CCC1=O | 0.0 |
| COC(=O)[C@@H]1C[C@H](C(C)=O)CCC1=O | 0.4 |

## C12H9F2N3 (±0.3 kcal/mol)

| isomer | relative enthalpy (kcal/mol) |
| --- | --- |
| FC(F)c1ccnc(/N=C/c2ccccn2)c1 | 0.0 |
| FC(F)c1ccnc(/N=C\c2ccccn2)c1 | 6.1 |

## C8H9ClN2 (±0.2 kcal/mol)

| isomer | relative enthalpy (kcal/mol) |
| --- | --- |
| Nc1ccc([C@@H]2C[N@@]2Cl)cc1 | 0.0 |
| Nc1ccc([C@@H]2C[N@]2Cl)cc1 | 1.1 |

## C10H13N3S (±0.2 kcal/mol)

| isomer | relative enthalpy (kcal/mol) |
| --- | --- |
| c1ncc2c(n1)S[C@@H]1NCCC[C@@H]1C2 | 0.0 |
| c1ncc2c(n1)S[C@@H]1NCCC[C@H]1C2 | 1.9 |

## C6H13BrNOP (±0.2 kcal/mol)

| isomer | relative enthalpy (kcal/mol) |
| --- | --- |
| CO/C(CBr)=N/CP(C)C | 0.0 |
| CO/C(CBr)=N\CP(C)C | 3.4 |

## C15H24N4O3 (±0.3 kcal/mol)

| isomer | relative enthalpy (kcal/mol) |
| --- | --- |
| CO[C@@H]1C[C@H]2CCCCC[C@@]2(N)[C@H](C(=O)Cc2nnno2)C1 | 0.0 |
| CO[C@@H]1C[C@@H]2CCCCC[C@]2(N)[C@@H](C(=O)Cc2nnno2)C1 | 0.0 |
| CO[C@@H]1C[C@@H]2CCCCC[C@@]2(N)[C@H](C(=O)Cc2nnno2)C1 | 0.5 |
| CO[C@@H]1C[C@@H]2CCCCC[C@@]2(N)[C@@H](C(=O)Cc2nnno2)C1 | 2.0 |

## C10H11F3O4 (±0.7 kcal/mol)

| isomer | relative enthalpy (kcal/mol) |
| --- | --- |
| COc1ccc(CC(O)(O)OC(F)(F)F)cc1 | 0.0 |
| O[C@@H](COC(F)(F)F)[C@@H](O)Oc1ccccc1 | 8.9 |
| O[C@H](COc1ccccc1)[C@@H](O)OC(F)(F)F | 9.8 |
| C[C@@H](COC(F)(F)F)OC(=O)Cc1ccco1 | 10.0 |
| CO[C@@](O)(COC(F)(F)F)Oc1ccccc1 | 12.5 |